**Calculated proton affinities (isolated molecules, 298.15 K, ±2 kJ/mol)**

CC(=O)CNC(=O)CC=O

{"ion_formed": "CC(=O)CNC(=[OH+])CC=O", "atom": "O", "proton_affinity_kj_per_mol": 909.1}

CC(=O)CNC(=O)CCN

{"ion_formed": "CC(=O)CNC(=O)CC[NH3+]", "atom": "N", "proton_affinity_kj_per_mol": 969.5}
{"ion_formed": "CC(=O)CNC(=[OH+])CCN", "atom": "O", "proton_affinity_kj_per_mol": 966.1}

CC(=O)CNC(=O)CCc1ccccc1

{"ion_formed": "CC(=O)CNC(=[OH+])CCc1ccccc1", "atom": "O", "proton_affinity_kj_per_mol": 925.1}

CC(=O)CNC(=O)CNC(C)=O

{"ion_formed": "CC(=O)CNC(=O)CNC(C)=[OH+]", "atom": "O", "proton_affinity_kj_per_mol": 937.6}
{"ion_formed": "CC(=O)CNC(=[OH+])CNC(C)=O", "atom": "O", "proton_affinity_kj_per_mol": 927.5}